Relaxed molecules, calculated positions (Å). Atoms in the order of the SMILES, hydrogens last

CC#Cc1ccc(Oc2ccccc2)[nH]1

C1: at (-3.936, -2.702, 3.041)
C2: at (-3.079, -1.657, 2.493)
C3: at (-2.370, -0.784, 2.049)
C4: at (-1.541, 0.232, 1.517)
C5: at (-0.959, 1.333, 2.111)
C6: at (-0.231, 2.036, 1.115)
C7: at (-0.397, 1.338, -0.052)
O8: at (0.056, 1.590, -1.308)
C9: at (1.227, 0.963, -1.693)
C10: at (1.968, 0.148, -0.847)
C11: at (3.137, -0.434, -1.331)
C12: at (3.559, -0.206, -2.634)
C13: at (2.802, 0.615, -3.465)
C14: at (1.634, 1.201, -3.000)
N15: at (-1.184, 0.251, 0.185)
H16: at (-3.441, -3.671, 3.005)
H17: at (-4.181, -2.484, 4.079)
H18: at (-4.867, -2.773, 2.481)
H19: at (-1.058, 1.595, 3.149)
H20: at (0.345, 2.937, 1.228)
H21: at (1.644, -0.023, 0.169)
H22: at (3.718, -1.069, -0.676)
H23: at (4.468, -0.661, -2.999)
H24: at (3.121, 0.801, -4.481)
H25: at (1.031, 1.841, -3.629)
H26: at (-1.468, -0.420, -0.505)

N[C@@H](C(=O)NCBr)C1CC1

N1: at (-0.353, -1.817, 0.199)
C2: at (0.172, -0.612, -0.441)
C3: at (-0.881, 0.490, -0.467)
O4: at (-0.870, 1.374, -1.299)
N5: at (-1.785, 0.428, 0.558)
C6: at (-2.887, 1.300, 0.601)
Br7: at (-4.464, 0.584, -0.362)
C8: at (1.376, -0.127, 0.322)
C9: at (2.348, 0.786, -0.358)
C10: at (2.732, -0.641, -0.079)
H11: at (0.414, -2.430, 0.442)
H12: at (-0.959, -2.327, -0.431)
H13: at (0.462, -0.758, -1.486)
H14: at (-1.788, -0.435, 1.081)
H15: at (-2.646, 2.225, 0.093)
H16: at (-3.238, 1.458, 1.612)
H17: at (1.200, 0.030, 1.378)
H18: at (2.127, 1.064, -1.377)
H19: at (2.809, 1.558, 0.237)
H20: at (3.455, -0.832, 0.698)
H21: at (2.775, -1.319, -0.920)

OB(O)C1=CCC[C@@H]1[SiH3]

O1: at (-1.773, -0.453, 2.373)
B2: at (-0.695, 0.334, 2.104)
O3: at (-0.330, 1.175, 3.113)
C4: at (0.088, 0.284, 0.747)
C5: at (0.809, 1.300, 0.241)
C6: at (1.422, 0.980, -1.093)
C7: at (1.310, -0.552, -1.147)
C8: at (0.110, -0.887, -0.226)
Si9: at (-1.482, -1.010, -1.218)
H10: at (-2.049, -0.987, 1.628)
H11: at (0.473, 1.655, 2.910)
H12: at (0.904, 2.274, 0.705)
H13: at (0.847, 1.454, -1.894)
H14: at (2.450, 1.329, -1.188)
H15: at (2.213, -0.994, -0.725)
H16: at (1.203, -0.931, -2.165)
H17: at (0.257, -1.840, 0.290)
H18: at (-1.685, 0.228, -1.996)
H19: at (-1.424, -2.164, -2.137)
H20: at (-2.648, -1.195, -0.321)

NC/C=C(/O)CCO

N1: at (0.347, 0.174, -2.148)
C2: at (-0.790, -0.492, -1.484)
C3: at (-1.313, 0.365, -0.378)
C4: at (-0.880, 0.312, 0.888)
O5: at (-1.318, 1.184, 1.847)
C6: at (0.140, -0.620, 1.461)
C7: at (1.574, -0.101, 1.302)
O8: at (2.120, -0.367, 0.032)
H9: at (0.058, 1.078, -2.502)
H10: at (0.659, -0.369, -2.944)
H11: at (-1.601, -0.721, -2.182)
H12: at (-0.421, -1.438, -1.091)
H13: at (-2.040, 1.128, -0.641)
H14: at (-1.914, 1.817, 1.440)
H15: at (-0.088, -0.735, 2.520)
H16: at (0.082, -1.601, 0.992)
H17: at (2.215, -0.612, 2.017)
H18: at (1.600, 0.969, 1.537)
H19: at (1.572, 0.031, -0.667)